Reaction energies (calculated, gas phase, 298.15 K, ±2 kJ/mol)

| reaction | type | ΔH (kJ/mol) |
| --- | --- | --- |
| C#CCC(=C=O)C#N + O → C#CCC(=C=O)C(N)=O | addition of water to the C≡N bond | -98 |
| C#CCC(=C=O)C#N + C → C#CCC=C=O + CC#N | exchange of groups with methane | 0 |
| C#CCC(=C=O)C=O + O → C#CCC(=C=O)C(O)O | hydration of the carbonyl group | -2 |
| C#CCC(=C=O)C=O + C → C#CCC=C=O + CC=O | exchange of groups with methane | 39 |
| C#CCC(=C=O)CC(C)(C)C + ClCl → C#CCC(=C=O)CC(C)(C)CCl + Cl | chlorination of a saturated carbon | -123 |
| C#CCC(=C=O)CC(C)(C)C + ClCl → C#CCC(=C=O)C(Cl)C(C)(C)C + Cl | chlorination of a saturated carbon | -125 |
| C#CCC(=C=O)CN + ClCl → C#CC(Cl)C(=C=O)CN + Cl | chlorination of a saturated carbon | -116 |
| C#CCC(=C=O)CN + C → C#C + CCC(=C=O)CN | exchange of groups with methane | 26 |
| C#CCC(=C=O)Cc1ccncc1 + C → C#CCC + O=C=CCc1ccncc1 | exchange of groups with methane | 13 |
| C#CCC(=C=O)Cc1ccncc1 + ClCl → C#CCC(=C=O)Cc1ccncc1Cl + Cl | chlorination of the aromatic ring | -123 |
| C#CCC(C)=C=O + [H][H] → C=CCC(C)=C=O | hydrogenation of the C#C bond to C=C | -173 |
| C#CCC(C)=C=O + C → C#CCC + CC=C=O | exchange of groups with methane | 8 |
| C#CCCC=C=O + C → C#CC + CCC=C=O | exchange of groups with methane | 10 |
| C#CCCC=C=O + ClCl → C#CC(Cl)CC=C=O + Cl | chlorination of a saturated carbon | -112 |
| C=C(C)C(=C=O)CCC(C)=O + O → C=C(C)C(=C=O)CCC(C)(O)O | hydration of the carbonyl group | -16 |
| C=C(C)C(=C=O)CCC(C)=O + [H][H] → CC(=O)CCC(=C=O)C(C)C | hydrogenation of the C=C bond | -97 |